**Isomers of C11H20O, computed (isolated molecules, 298.15 K, from a machine-learned potential, ±0.9 kJ/mol)**

isomer: ΔH relative to the lowest isomer listed (kJ/mol)
- C=C[C@H](CC)OC/C=C\C(C)C: 9.8
- C=C[C@H](CC)OC/C=C/C(C)C: 0.0